**Bond lengths and angles, calculated (gas phase, atoms numbered as in the SMILES, hydrogens last)**

CN(C)/C=N\C(=O)Cc1ccc([N+](=O)[O-])cc1

bond: length (Å)
- C1-N2: 1.450
- N2-C3: 1.450
- N2-C4: 1.337
- C4=N5: 1.295
- N5-C6: 1.374
- C6=O7: 1.221
- C6-C8: 1.522
- C8-C9: 1.504
- C9:C10: 1.396
- C10:C11: 1.388
- C11:C12: 1.386
- C12-N13: 1.467
- N13=O14: 1.223
- N13-O15: 1.223
- C12:C16: 1.387
- C16:C17: 1.388
- C17:C9: 1.396

angle: value (degrees)
- C1-N2-C3: 117.0
- C1-N2-C4: 120.1
- C3-N2-C4: 122.9
- N2-C4-N5: 129.6
- C4-N5-C6: 124.0
- N5-C6-O7: 125.2
- N5-C6-C8: 113.6
- O7-C6-C8: 121.1
- C6-C8-C9: 108.3
- C8-C9-C10: 120.1
- C8-C9-C17: 120.6
- C10-C9-C17: 119.1
- C9-C10-C11: 120.9
- C10-C11-C12: 118.4

CN(C)CC(=O)/N=C/C#N

bond: length (Å)
- C1-N2: 1.454
- N2-C3: 1.457
- N2-C4: 1.454
- C4-C5: 1.515
- C5=O6: 1.204
- C5-N7: 1.412
- N7=C8: 1.268
- C8-C9: 1.445
- C9#N10: 1.157

angle: value (degrees)
- C1-N2-C3: 110.4
- C1-N2-C4: 110.9
- C3-N2-C4: 110.7
- N2-C4-C5: 108.4
- C4-C5-O6: 124.8
- C4-C5-N7: 113.3
- O6-C5-N7: 121.9
- C5-N7-C8: 118.7
- N7-C8-C9: 119.8
- C8-C9-N10: 176.9

CN(C)CC(=O)/N=C/C(C)(C)C

bond: length (Å)
- C1-N2: 1.451
- N2-C3: 1.452
- N2-C4: 1.450
- C4-C5: 1.515
- C5=O6: 1.209
- C5-N7: 1.404
- N7=C8: 1.269
- C8-C9: 1.501
- C9-C10: 1.532
- C9-C11: 1.521
- C9-C12: 1.531

angle: value (degrees)
- C1-N2-C3: 110.4
- C1-N2-C4: 110.5
- C3-N2-C4: 110.4
- N2-C4-C5: 111.8
- C4-C5-O6: 123.0
- C4-C5-N7: 113.8
- O6-C5-N7: 122.9
- C5-N7-C8: 118.3
- N7-C8-C9: 123.5
- C8-C9-C10: 107.3
- C8-C9-C11: 111.4
- C8-C9-C12: 107.6
- C10-C9-C11: 110.4
- C10-C9-C12: 109.4

CN(C)CC(=O)/N=C\C(C)(C)C

bond: length (Å)
- C1-N2: 1.456
- N2-C3: 1.454
- N2-C4: 1.451
- C4-C5: 1.524
- C5=O6: 1.211
- C5-N7: 1.384
- N7=C8: 1.264
- C8-C9: 1.510
- C9-C10: 1.521
- C9-C11: 1.532
- C9-C12: 1.533

angle: value (degrees)
- C1-N2-C3: 109.7
- C1-N2-C4: 111.2
- C3-N2-C4: 110.4
- N2-C4-C5: 115.7
- C4-C5-O6: 120.4
- C4-C5-N7: 116.4
- O6-C5-N7: 122.7
- C5-N7-C8: 129.5
- N7-C8-C9: 131.3
- C8-C9-C10: 114.1
- C8-C9-C11: 106.9
- C8-C9-C12: 106.3
- C10-C9-C11: 110.2
- C10-C9-C12: 109.6

CN(C)CC(=O)/N=C\c1ccco1

bond: length (Å)
- C1-N2: 1.453
- N2-C3: 1.451
- N2-C4: 1.438
- C4-C5: 1.528
- C5=O6: 1.209
- C5-N7: 1.401
- N7=C8: 1.274
- C8-C9: 1.451
- C9:C10: 1.367
- C10:C11: 1.424
- C11:C12: 1.358
- C12:O13: 1.352
- O13:C9: 1.367

angle: value (degrees)
- C1-N2-C3: 112.4
- C1-N2-C4: 113.8
- C3-N2-C4: 114.0
- N2-C4-C5: 117.3
- C4-C5-O6: 124.6
- C4-C5-N7: 112.4
- O6-C5-N7: 122.9
- C5-N7-C8: 122.3
- N7-C8-C9: 127.3
- C8-C9-C10: 135.4
- C8-C9-O13: 114.7
- C10-C9-O13: 109.9
- C9-C10-C11: 106.2
- C10-C11-C12: 106.2

COC(=O)/C=N\C(=O)CC(N)=O

bond: length (Å)
- C1-O2: 1.438
- O2-C3: 1.329
- C3=O4: 1.204
- C3-C5: 1.503
- C5=N6: 1.264
- N6-C7: 1.409
- C7=O8: 1.209
- C7-C9: 1.509
- C9-C10: 1.525
- C10-N11: 1.351
- C10=O12: 1.215

angle: value (degrees)
- C1-O2-C3: 114.3
- O2-C3-O4: 125.7
- O2-C3-C5: 111.1
- O4-C3-C5: 123.2
- C3-C5-N6: 122.3
- C5-N6-C7: 122.6
- N6-C7-O8: 120.4
- N6-C7-C9: 114.0
- O8-C7-C9: 125.0
- C7-C9-C10: 115.7
- C9-C10-N11: 115.8
- C9-C10-O12: 120.0
- N11-C10-O12: 124.0